Bond strengths (calculated, isolated molecules, 298.15 K, machine-learned potential, ±0.02 eV)

CC(=O)NC1CCCC1C(C)(C)C

bond: radicals formed | bond dissociation enthalpy (eV)
C-C: methyl radical, [CH3] + CC(C)(C)C1CCCC1N[C]=O | 3.813
C-N: acetyl radical, C[C]=O + CC(C)(C)C1CCCC1[NH] | 4.158
C-N: CC([NH])=O + CC(C)(C)C1[CH]CCC1 | 4.051
C-C: CC(=O)NC1[CH]CCC1 + tert-butyl radical, C[C](C)C | 3.590
C-C: C[C](C)C1CCCC1NC(C)=O + methyl radical, [CH3] | 3.735
C-H: [CH2]C(=O)NC1CCCC1C(C)(C)C + hydrogen atom, [H] | 4.266
N-H: CC(=O)[N]C1CCCC1C(C)(C)C + hydrogen atom, [H] | 4.579
C-H: CC(=O)N[C]1CCCC1C(C)(C)C + hydrogen atom, [H] | 4.019
C-H: CC(=O)NC1[CH]CCC1C(C)(C)C + hydrogen atom, [H] | 4.204
C-H: CC(=O)NC1C[CH]CC1C(C)(C)C + hydrogen atom, [H] | 4.205
C-H: CC(=O)NC1CC[CH]C1C(C)(C)C + hydrogen atom, [H] | 4.171
C-H: CC(=O)NC1CCC[C]1C(C)(C)C + hydrogen atom, [H] | 4.108
C-H: [CH2]C(C)(C)C1CCCC1NC(C)=O + hydrogen atom, [H] | 4.444

CC(=O)NC1CCCC1C(C)=O

C-C: methyl radical, [CH3] + CC(=O)C1CCCC1N[C]=O | 3.857
C-N: acetyl radical, C[C]=O + CC(=O)C1CCCC1[NH] | 4.217
C-N: CC([NH])=O + CC(=O)C1[CH]CCC1 | 4.139
C-C: CC(=O)NC1[CH]CCC1 + acetyl radical, C[C]=O | 3.566
C-C: CC(=O)NC1CCCC1[C]=O + methyl radical, [CH3] | 3.712
C-H: [CH2]C(=O)NC1CCCC1C(C)=O + hydrogen atom, [H] | 4.268
N-H: CC(=O)[N]C1CCCC1C(C)=O + hydrogen atom, [H] | 4.644
C-H: CC(=O)N[C]1CCCC1C(C)=O + hydrogen atom, [H] | 3.953
C-H: CC(=O)NC1[CH]CCC1C(C)=O + hydrogen atom, [H] | 4.237
C-H: CC(=O)NC1C[CH]CC1C(C)=O + hydrogen atom, [H] | 4.212
C-H: CC(=O)NC1CC[CH]C1C(C)=O + hydrogen atom, [H] | 4.188
C-H: CC(=O)NC1CCC[C]1C(C)=O + hydrogen atom, [H] | 3.815
C-H: [CH2]C(=O)C1CCCC1NC(C)=O + hydrogen atom, [H] | 4.154

CC(=O)NC1CCCC1C(N)=O

C-C: methyl radical, [CH3] + NC(=O)C1CCCC1N[C]=O | 3.914
C-N: acetyl radical, C[C]=O + [NH]C1CCCC1C(N)=O | 4.306
C-N: CC([NH])=O + NC(=O)C1[CH]CCC1 | 4.290
C-C: CC(=O)NC1[CH]CCC1 + N[C]=O | 3.890
C-N: CC(=O)NC1CCCC1[C]=O + amino radical, [NH2] | 4.484
C-H: [CH2]C(=O)NC1CCCC1C(N)=O + hydrogen atom, [H] | 4.274
N-H: CC(=O)[N]C1CCCC1C(N)=O + hydrogen atom, [H] | 4.689
C-H: CC(=O)N[C]1CCCC1C(N)=O + hydrogen atom, [H] | 4.031
C-H: CC(=O)NC1[CH]CCC1C(N)=O + hydrogen atom, [H] | 4.233
C-H: CC(=O)NC1C[CH]CC1C(N)=O + hydrogen atom, [H] | 4.269
C-H: CC(=O)NC1CC[CH]C1C(N)=O + hydrogen atom, [H] | 4.304
C-H: CC(=O)NC1CCC[C]1C(N)=O + hydrogen atom, [H] | 4.009
N-H: CC(=O)NC1CCCC1C([NH])=O + hydrogen atom, [H] | 4.967

CC(=O)NC1CCCC1C1CC1

C-C: methyl radical, [CH3] + O=[C]NC1CCCC1C1CC1 | 3.815
C-N: acetyl radical, C[C]=O + [NH]C1CCCC1C1CC1 | 4.163
C-N: CC([NH])=O + [CH]1CCCC1C1CC1 | 4.065
C-C: CC(=O)NC1[CH]CCC1 + [CH]1CC1 | 4.156
C-H: [CH2]C(=O)NC1CCCC1C1CC1 + hydrogen atom, [H] | 4.268
N-H: CC(=O)[N]C1CCCC1C1CC1 + hydrogen atom, [H] | 4.584
C-H: CC(=O)N[C]1CCCC1C1CC1 + hydrogen atom, [H] | 3.950
C-H: CC(=O)NC1[CH]CCC1C1CC1 + hydrogen atom, [H] | 4.183
C-H: CC(=O)NC1C[CH]CC1C1CC1 + hydrogen atom, [H] | 4.175
C-H: CC(=O)NC1CC[CH]C1C1CC1 + hydrogen atom, [H] | 4.190
C-H: CC(=O)NC1CCC[C]1C1CC1 + hydrogen atom, [H] | 4.032
C-H: CC(=O)NC1CCCC1[C]1CC1 + hydrogen atom, [H] | 4.585
C-H: CC(=O)NC1CCCC1C1[CH]C1 + hydrogen atom, [H] | 4.717

CC(=O)NC1CCCC1C=O

C-C: methyl radical, [CH3] + O=[C]NC1CCCC1C=O | 3.833
C-N: acetyl radical, C[C]=O + [NH]C1CCCC1C=O | 4.211
C-N: CC([NH])=O + O=CC1[CH]CCC1 | 4.088
C-C: CC(=O)NC1[CH]CCC1 + formyl radical, [CH]=O | 3.535
C-H: [CH2]C(=O)NC1CCCC1C=O + hydrogen atom, [H] | 4.265
N-H: CC(=O)[N]C1CCCC1C=O + hydrogen atom, [H] | 4.639
C-H: CC(=O)N[C]1CCCC1C=O + hydrogen atom, [H] | 3.964
C-H: CC(=O)NC1[CH]CCC1C=O + hydrogen atom, [H] | 4.230
C-H: CC(=O)NC1C[CH]CC1C=O + hydrogen atom, [H] | 4.199
C-H: CC(=O)NC1CC[CH]C1C=O + hydrogen atom, [H] | 4.179
C-H: CC(=O)NC1CCC[C]1C=O + hydrogen atom, [H] | 3.752
C-H: CC(=O)NC1CCCC1[C]=O + hydrogen atom, [H] | 3.887

CC(=O)NC1CCCC1CO

C-C: methyl radical, [CH3] + O=[C]NC1CCCC1CO | 3.905
C-N: acetyl radical, C[C]=O + [NH]C1CCCC1CO | 4.316
C-N: CC([NH])=O + OCC1[CH]CCC1 | 4.276
C-C: CC(=O)NC1[CH]CCC1 + [CH2]O | 3.843
C-O: [CH2]C1CCCC1NC(C)=O + hydroxyl radical, [OH] | 4.300
C-H: [CH2]C(=O)NC1CCCC1CO + hydrogen atom, [H] | 4.271
N-H: CC(=O)[N]C1CCCC1CO + hydrogen atom, [H] | 4.663
C-H: CC(=O)N[C]1CCCC1CO + hydrogen atom, [H] | 4.099
C-H: CC(=O)NC1[CH]CCC1CO + hydrogen atom, [H] | 4.212
C-H: CC(=O)NC1C[CH]CC1CO + hydrogen atom, [H] | 4.186
C-H: CC(=O)NC1CC[CH]C1CO + hydrogen atom, [H] | 4.231
C-H: CC(=O)NC1CCC[C]1CO + hydrogen atom, [H] | 4.204
C-H: CC(=O)NC1CCCC1[CH]O + hydrogen atom, [H] | 4.041
O-H: CC(=O)NC1CCCC1C[O] + hydrogen atom, [H] | 4.720

CC(=O)NC1CCCC1Cc1ccccc1

C-C: methyl radical, [CH3] + O=[C]NC1CCCC1Cc1ccccc1 | 3.835
C-N: acetyl radical, C[C]=O + [NH]C1CCCC1Cc1ccccc1 | 4.194
C-N: CC([NH])=O + [CH]1CCCC1Cc1ccccc1 | 4.147
C-C: CC(=O)NC1[CH]CCC1 + benzyl radical, [CH2]c1ccccc1 | 3.312
C-C: [CH2]C1CCCC1NC(C)=O + phenyl radical, [c]1ccccc1 | 4.535
C-H: [CH2]C(=O)NC1CCCC1Cc1ccccc1 + hydrogen atom, [H] | 4.272
N-H: CC(=O)[N]C1CCCC1Cc1ccccc1 + hydrogen atom, [H] | 4.568
C-H: CC(=O)N[C]1CCCC1Cc1ccccc1 + hydrogen atom, [H] | 3.969
C-H: CC(=O)NC1[CH]CCC1Cc1ccccc1 + hydrogen atom, [H] | 4.196
C-H: CC(=O)NC1C[CH]CC1Cc1ccccc1 + hydrogen atom, [H] | 4.184
C-H: CC(=O)NC1CC[CH]C1Cc1ccccc1 + hydrogen atom, [H] | 4.180
C-H: CC(=O)NC1CCC[C]1Cc1ccccc1 + hydrogen atom, [H] | 4.110
C-H: CC(=O)NC1CCCC1[CH]c1ccccc1 + hydrogen atom, [H] | 3.823
C-H: CC(=O)NC1CCCC1Cc1[c]cccc1 + hydrogen atom, [H] | 4.874
C-H: CC(=O)NC1CCCC1Cc1c[c]ccc1 + hydrogen atom, [H] | 4.876
C-H: CC(=O)NC1CCCC1Cc1cc[c]cc1 + hydrogen atom, [H] | 4.898

CC(=O)NC1CCCC1O

C-C: methyl radical, [CH3] + O=[C]NC1CCCC1O | 3.910
C-N: acetyl radical, C[C]=O + [NH]C1CCCC1O | 4.224
C-N: CC([NH])=O + OC1[CH]CCC1 | 4.222
C-O: CC(=O)NC1[CH]CCC1 + hydroxyl radical, [OH] | 4.196
C-H: [CH2]C(=O)NC1CCCC1O + hydrogen atom, [H] | 4.271
N-H: CC(=O)[N]C1CCCC1O + hydrogen atom, [H] | 4.631
C-H: CC(=O)N[C]1CCCC1O + hydrogen atom, [H] | 3.985
C-H: CC(=O)NC1[CH]CCC1O + hydrogen atom, [H] | 4.213
C-H: CC(=O)NC1C[CH]CC1O + hydrogen atom, [H] | 4.217
C-H: CC(=O)NC1CC[CH]C1O + hydrogen atom, [H] | 4.254
C-H: CC(=O)NC1CCC[C]1O + hydrogen atom, [H] | 3.985
O-H: CC(=O)NC1CCCC1[O] + hydrogen atom, [H] | 4.680